**Enthalpies of homolysis of O=Cc1cc(Br)on1 (computed, gas phase, 298.15 K, machine-learned potential, ±0.5 kcal/mol)**

bond  radicals formed         enthalpy of homolysis (kcal/mol)
C-H   O=Cc1[c]c(Br)on1 + [H]  123.9
C-C   [CH]=O + Brc1c[c]no1    100.3
C-H   O=[C]c1cc(Br)on1 + [H]  93.1
C-Br  O=Cc1c[c]on1 + [Br]     84.7